Calculated heats of reaction (isolated molecules, 298.15 K, machine-learned potential, ±0.6 kcal/mol)

| reaction | type | heat of reaction (kcal/mol) | ΔG (kcal/mol) | log10 K |
| --- | --- | --- | --- | --- |
| CCSCN + methane (C) ⇌ ethane (CC) + CSCN | exchange of groups with methane | 3.1 | 2.2 | -1.6 |
| CCSCN + hydrogen peroxide (OO) ⇌ CCS(=O)CN + water (O) | oxidation of the sulfur atom with hydrogen peroxide | -53.0 | -51.4 | 37.7 |
| CCSCN + chlorine (ClCl) ⇌ CCSC(N)Cl + hydrogen chloride (Cl) | chlorination of a saturated carbon | -31.8 | -31.2 | 22.8 |
| CCSCN + chlorine (ClCl) ⇌ NCSCCCl + hydrogen chloride (Cl) | chlorination of a saturated carbon | -28.2 | -27.8 | 20.4 |
| CCSCNC(C)=O + methane (C) ⇌ ethane (CC) + CCSCNC=O | exchange of groups with methane | 9.0 | 8.7 | -6.4 |
| CCSCNC(C)=O + chlorine (ClCl) ⇌ CCSCNC(=O)CCl + hydrogen chloride (Cl) | chlorination of a saturated carbon | -26.7 | -25.5 | 18.7 |
| CCSCNC(C)=O + methane (C) ⇌ ethane (CC) + CSCNC(C)=O | exchange of groups with methane | 3.8 | 2.5 | -1.9 |
| CCSCNC(C)=O + hydrogen peroxide (OO) ⇌ CCS(=O)CNC(C)=O + water (O) | oxidation of the sulfur atom with hydrogen peroxide | -52.6 | -51.4 | 37.7 |
| CCSCO + chlorine (ClCl) ⇌ CCSC(O)Cl + hydrogen chloride (Cl) | chlorination of a saturated carbon | -30.6 | -29.9 | 21.9 |
| CCSCO + methane (C) ⇌ ethane (CC) + CSCO | exchange of groups with methane | 3.2 | 2.4 | -1.7 |
| CCSCO + chlorine (ClCl) ⇌ OCSCCCl + hydrogen chloride (Cl) | chlorination of a saturated carbon | -28.5 | -28.1 | 20.6 |
| CCSCO + hydrogen peroxide (OO) ⇌ CCS(=O)CO + water (O) | oxidation of the sulfur atom with hydrogen peroxide | -52.8 | -50.9 | 37.3 |
| CCSCOC + chlorine (ClCl) ⇌ COCSCCCl + hydrogen chloride (Cl) | chlorination of a saturated carbon | -29.1 | -28.5 | 20.9 |
| CCSCOC + hydrogen peroxide (OO) ⇌ CCS(=O)COC + water (O) | oxidation of the sulfur atom with hydrogen peroxide | -49.1 | -47.7 | 34.9 |
| CCSCOC + chlorine (ClCl) ⇌ CCSCOCCl + hydrogen chloride (Cl) | chlorination of a saturated carbon | -32.3 | -31.5 | 23.1 |
| CCSCOC + methane (C) ⇌ ethane (CC) + COCSC | exchange of groups with methane | 3.1 | 2.1 | -1.6 |
| CCSCOC(C)=O + hydrogen peroxide (OO) ⇌ CCS(=O)COC(C)=O + water (O) | oxidation of the sulfur atom with hydrogen peroxide | -50.0 | -48.5 | 35.5 |
| CCSCOC(C)=O + water (O) ⇌ acetic acid (CC(=O)O) + CCSCO | hydrolysis of the C(=O)-O bond | 1.1 | -0.2 | 0.2 |
| CCSCOC(C)=O + chlorine (ClCl) ⇌ CC(=O)OCSCCCl + hydrogen chloride (Cl) | chlorination of a saturated carbon | -28.7 | -28.1 | 20.6 |
| CCSCOC(C)=O + methane (C) ⇌ ethane (CC) + CSCOC(C)=O | exchange of groups with methane | 2.6 | 1.7 | -1.3 |
| CCSCS + chlorine (ClCl) ⇌ CC(Cl)SCS + hydrogen chloride (Cl) | chlorination of a saturated carbon | -30.4 | -29.6 | 21.7 |
| CCSCS + hydrogen peroxide (OO) ⇌ CCS(=O)CS + water (O) | oxidation of the sulfur atom with hydrogen peroxide | -53.2 | -51.5 | 37.8 |
| CCSCS + methane (C) ⇌ ethane (CC) + CSCS | exchange of groups with methane | 3.4 | 2.4 | -1.8 |
| CCSCS + chlorine (ClCl) ⇌ SCSCCCl + hydrogen chloride (Cl) | chlorination of a saturated carbon | -28.1 | -27.7 | 20.3 |
| CCSCS(C)(=O)=O + chlorine (ClCl) ⇌ CC(Cl)SCS(C)(=O)=O + hydrogen chloride (Cl) | chlorination of a saturated carbon | -29.9 | -29.1 | 21.3 |
| CCSCS(C)(=O)=O + methane (C) ⇌ ethane (CC) + CSCS(C)(=O)=O | exchange of groups with methane | 3.3 | 2.3 | -1.7 |
| CCSCS(C)(=O)=O + hydrogen peroxide (OO) ⇌ CCS(=O)CS(C)(=O)=O + water (O) | oxidation of the sulfur atom with hydrogen peroxide | -49.5 | -47.7 | 34.9 |
| CCSCS(C)(=O)=O + chlorine (ClCl) ⇌ CS(=O)(=O)CSCCCl + hydrogen chloride (Cl) | chlorination of a saturated carbon | -27.6 | -26.5 | 19.5 |
| CCSCSC + hydrogen peroxide (OO) ⇌ CCSCS(C)=O + water (O) | oxidation of the sulfur atom with hydrogen peroxide | -51.4 | -49.6 | 36.4 |
| CCSCSC + chlorine (ClCl) ⇌ CSCSC(C)Cl + hydrogen chloride (Cl) | chlorination of a saturated carbon | -30.5 | -29.8 | 21.8 |
| CCSCSC + hydrogen peroxide (OO) ⇌ CCS(=O)CSC + water (O) | oxidation of the sulfur atom with hydrogen peroxide | -51.5 | -50.3 | 36.9 |
| CCSCSC + chlorine (ClCl) ⇌ CSCSCCCl + hydrogen chloride (Cl) | chlorination of a saturated carbon | -27.3 | -26.4 | 19.4 |
| CCSC[N+](=O)[O-] + chlorine (ClCl) ⇌ CC(Cl)SC[N+](=O)[O-] + hydrogen chloride (Cl) | chlorination of a saturated carbon | -29.6 | -28.7 | 21.1 |
| CCSC[N+](=O)[O-] + methane (C) ⇌ ethane (CC) + CSC[N+](=O)[O-] | exchange of groups with methane | 3.5 | 2.4 | -1.8 |
| CCSC[N+](=O)[O-] + hydrogen peroxide (OO) ⇌ CCS(=O)C[N+](=O)[O-] + water (O) | oxidation of the sulfur atom with hydrogen peroxide | -47.8 | -46.2 | 33.9 |
| CCSC[N+](=O)[O-] + 3 hydrogen ([H][H]) ⇌ CCSCN + 2 water (O) | reduction of the nitro group with hydrogen | -106.0 | -102.8 | 75.3 |
| CCSCc1ccccc1 + chlorine (ClCl) ⇌ ClCCSCc1ccccc1 + hydrogen chloride (Cl) | chlorination of a saturated carbon | -28.9 | -28.1 | 20.6 |
| CCSCc1ccccc1 + chlorine (ClCl) ⇌ CCSCc1ccc(Cl)cc1 + hydrogen chloride (Cl) | chlorination of the aromatic ring | -29.4 | -28.8 | 21.1 |
| CCSCc1ccccc1 + methane (C) ⇌ CCSC + toluene (Cc1ccccc1) | exchange of groups with methane | 4.3 | 1.0 | -0.8 |
| CCSCc1ccccc1 + nitric acid (O[N+](=O)[O-]) ⇌ CCSCc1cccc([N+](=O)[O-])c1 + water (O) | nitration of the aromatic ring with nitric acid | -30.7 | -29.1 | 21.3 |
| CN(C)CSCBr + chlorine (ClCl) ⇌ CN(C)CSC(Cl)Br + hydrogen chloride (Cl) | chlorination of a saturated carbon | -23.7 | -23.1 | 17.0 |
| CN(C)CSCBr + chlorine (ClCl) ⇌ CN(CCl)CSCBr + hydrogen chloride (Cl) | chlorination of a saturated carbon | -33.9 | -33.2 | 24.3 |
| CN(C)CSCBr + hydrogen peroxide (OO) ⇌ CN(C)CS(=O)CBr + water (O) | oxidation of the sulfur atom with hydrogen peroxide | -48.4 | -46.9 | 34.4 |
| CN(C)CSCBr + ammonia (N) ⇌ CN(C)CSCN + hydrogen bromide (Br) | exchange of bromine for amino | 2.9 | 3.6 | -2.7 |
| CN(C)CSCC#N + chlorine (ClCl) ⇌ CN(C)C(Cl)SCC#N + hydrogen chloride (Cl) | chlorination of a saturated carbon | -31.8 | -31.2 | 22.9 |
| CN(C)CSCC#N + hydrogen peroxide (OO) ⇌ CN(C)CS(=O)CC#N + water (O) | oxidation of the sulfur atom with hydrogen peroxide | -48.6 | -47.4 | 34.7 |
| CN(C)CSCC#N + chlorine (ClCl) ⇌ CN(C)CSC(Cl)C#N + hydrogen chloride (Cl) | chlorination of a saturated carbon | -22.6 | -22.0 | 16.2 |
| CN(C)CSCC#N + methane (C) ⇌ hydrogen cyanide (C#N) + CCSCN(C)C | exchange of groups with methane | 8.7 | 8.1 | -5.9 |